Geometry (computed, gas phase, Å, at the energy minimum)

20
C9H7N3S
S -0.37 3.11 -0.39
N -2.80 -4.17 -1.35
N -1.55 -1.06 -0.84
H 2.72 3.77 1.34
C 1.59 1.95 0.79
H 1.23 -1.13 0.79
C -0.17 0.37 -0.12
H 2.23 1.19 1.20
H -0.63 -3.63 0.87
C -0.64 -3.29 -0.17
H 0.82 5.16 0.18
C 0.33 -0.90 0.25
C 0.87 4.09 0.27
H -2.38 -1.40 -1.30
C 1.85 3.35 0.86
C 0.41 1.67 0.14
C -1.84 -3.82 -0.82
N -1.32 0.26 -0.79
C -0.59 -1.80 -0.24
H 0.24 -3.72 -0.66
SMILES: N#CCc1cc(-c2cccs2)n[nH]1